Computed isomers (isolated molecules, 298.15 K)

C5H5NO2 (±0.4 kcal/mol):

isomer,ΔH relative to the lowest isomer listed (kcal/mol)
CC(=O)[C@@H]1O[C@@H]1C#N,39.0
CC(=O)c1ncco1,10.7
C=Cc1nc(O)co1,19.8
O=[N+]([O-])C1C=CC=C1,85.0
Cc1cc(C=O)no1,34.9
C=C[C@@H](C=O)OC#N,50.0
N#CC/C=C/C(=O)O,3.1
C/C(=C\C#N)C(=O)O,0.0
C#C/C(CC=O)=N\O,84.1
C=CCC#C[N+](=O)[O-],130.6
N#CCC(=O)/C=C\O,11.3
c1ncc([C@@H]2CO2)o1,40.9

C11H13ClOSi (±0.2 kcal/mol):

isomer,ΔH relative to the lowest isomer listed (kcal/mol)
C=C[C@@H]([SiH3])O/C=C/c1ccc(Cl)cc1,1.1
C=C[C@@H]([SiH3])O/C=C\c1ccc(Cl)cc1,0.0

C10H17NO3 (±0.2 kcal/mol):

isomer,ΔH relative to the lowest isomer listed (kcal/mol)
COC[C@@H]1C(=O)NC(=O)[C@H]1C(C)(C)C,0.0
COC[C@@H]1C(=O)NC(=O)[C@@H]1C(C)(C)C,5.1

C5H8ClN (±0.3 kcal/mol):

isomer,ΔH relative to the lowest isomer listed (kcal/mol)
ClCN1C=CCC1,0.0
C=C[C@@H]1N[C@@H]1CCl,21.8
C=C(Cl)/C=C/CN,9.4
Cl[C@@H]1N[C@H]1C1CC1,28.8

C15H20N2OS2 (±0.9 kcal/mol):

isomer,ΔH relative to the lowest isomer listed (kcal/mol)
C=C[C@@H]1S[C@@H](CSc2ccc(/C=N/O)nc2)CC[C@H]1C,71.8
CC(=O)[C@@H]1SC[C@@H]2CNC[C@H]2[C@@H]1/C=C\Cc1ccsn1,43.0
O=C(Nc1ccccc1)N[C@@H]1SCC[C@@H]2SCCC[C@H]21,0.0

C7H13FS (±0.19 kcal/mol):

isomer,ΔH relative to the lowest isomer listed (kcal/mol)
CS[C@H]1CC[C@H](F)CC1,0.0
CS[C@H]1CC[C@@H](F)CC1,0.0

C9H19BO2Si (±0.2 kcal/mol):

isomer,ΔH relative to the lowest isomer listed (kcal/mol)
C[Si](C)(C)[C@@H]1C=CCC[C@@H]1B(O)O,1.1
C[Si](C)(C)[C@@H]1C=CCC[C@H]1B(O)O,0.0

C13H12FN5O3S (±1 kcal/mol):

isomer,ΔH relative to the lowest isomer listed (kcal/mol)
OCc1nnccc1CCc1noc([C@@H](O)c2csnn2)c1F,28.8
C#Cc1nc2c(s1)N[C@@H](C(=O)Oc1nn[nH]c1[C@H](C)F)C[C@H]2O,0.0